**Isomers of C13H11NO2, computed (gas phase, 298.15 K, machine-learned potential, ±3 kJ/mol)**

| isomer | relative enthalpy (kJ/mol) |
| --- | --- |
| O=C(O)c1cncc(Cc2ccccc2)c1 | 0 |
| CC(=O)Oc1cncc(-c2ccccc2)c1 | 36 |